# Geometry and vibrations (calculated, gas phase, Å, at the energy minimum)

## CC(=O)N/C(=N/c1c(C#N)ncc2nsnc12)c1ncsn1, C11H6N8OS2

28
CC(=O)N/C(=N/c1c(C#N)ncc2nsnc12)c1ncsn1
C 0.516 0.104 1.039
S 2.124 2.957 -0.965
N 0.889 -0.187 2.323
C -0.816 -0.289 -0.854
H -1.299 -2.239 3.867
N -0.463 -0.480 0.465
H -2.178 0.043 -4.493
N 0.431 -0.905 -4.204
C -1.787 -0.059 -3.490
C 3.074 2.504 0.373
N 0.975 1.840 -0.629
C -2.081 0.139 -1.208
H -0.854 -2.410 2.145
H -1.736 -0.994 2.658
C -0.464 -0.538 -3.271
N 1.285 -1.115 -1.871
N 2.530 1.532 1.056
C -2.987 0.509 -0.156
N -3.687 0.795 0.721
C 0.026 -0.660 -1.943
C 0.309 -1.032 3.285
O 0.888 -1.141 4.341
H 1.728 0.272 2.648
C -0.984 -1.715 2.971
C 1.356 1.189 0.447
S 1.746 -1.351 -3.396
N -2.556 0.264 -2.489
H 4.014 2.966 0.630

Frequencies (harmonic, cm-1): 16, 28, 44, 50, 60, 68, 92, 119, 135, 158, 208, 213, 229, 247, 277, 291, 315, 359, 402, 438, 484, 490, 506, 515, 536, 558, 570, 591, 614, 632, 638, 671, 692, 726, 754, 777, 783, 804, 822, 848, 859, 860, 884, 888, 894, 921, 976, 1008, 1034, 1066, 1129, 1213, 1242, 1261, 1278, 1294, 1332, 1371, 1394, 1410, 1418, 1439, 1461, 1481, 1485, 1500, 1541, 1562, 1608, 1724, 1780, 2279, 3064, 3140, 3177, 3193, 3238, 3570
Zero-point energy: 465.0 kJ/mol
Entropy at 298.15 K (vibrations below 60 cm^-1 counted as 60): 591.3 J/(mol K)
Rotational constants (GHz): 0.299, 0.219, 0.173

## CC(=O)N/C(=N\c1c(C#N)ncc2nsnc12)c1ncsn1, C11H6N8OS2

28
CC(=O)N/C(=N\c1c(C#N)ncc2nsnc12)c1ncsn1
N -0.241 0.998 0.678
C -1.303 -1.570 1.314
C 1.892 -2.257 -1.617
N -0.784 -2.201 2.135
N -3.000 -1.281 -0.324
C -3.084 0.658 -1.691
C 1.153 -1.016 -1.198
C -1.883 -0.758 0.280
C 1.843 1.011 1.800
C 2.489 2.303 3.399
S 3.808 1.246 3.151
C -3.580 -0.611 -1.279
S -2.632 2.742 -2.689
N 1.427 -0.632 0.108
N -3.584 1.446 -2.657
O 0.387 -0.414 -1.913
N -1.572 2.401 -1.530
H 2.485 3.088 4.139
C 0.905 0.457 0.790
H 2.246 -1.033 0.541
H 2.944 -2.207 -1.340
C -1.939 1.204 -1.052
C -1.291 0.453 -0.031
H 1.451 -3.119 -1.116
N 1.489 2.057 2.598
N 3.030 0.454 1.946
H 1.797 -2.375 -2.690
H -4.452 -1.043 -1.752

Frequencies (harmonic, cm-1): 27, 37, 45, 53, 66, 70, 90, 95, 126, 152, 169, 191, 207, 234, 272, 286, 332, 341, 401, 437, 467, 497, 509, 526, 531, 564, 585, 594, 614, 626, 634, 661, 673, 687, 766, 775, 785, 804, 833, 858, 861, 870, 892, 894, 924, 940, 961, 1006, 1033, 1062, 1124, 1188, 1222, 1256, 1272, 1281, 1355, 1374, 1395, 1405, 1430, 1444, 1476, 1482, 1492, 1494, 1536, 1549, 1611, 1726, 1791, 2274, 3052, 3125, 3177, 3191, 3235, 3583
Zero-point energy: 464.2 kJ/mol
Entropy at 298.15 K (vibrations below 60 cm^-1 counted as 60): 597.8 J/(mol K)
Rotational constants (GHz): 0.430, 0.160, 0.145

## Nc1cccc2ncncc12, C8H7N3

18
Nc1cccc2ncncc12
N -1.124 2.043 1.571
C -0.877 2.743 0.433
H 0.851 1.138 -2.680
H 1.079 -2.736 -0.819
C 0.678 0.477 -1.844
C -0.183 0.159 0.427
C -0.772 0.778 1.549
H -1.178 3.781 0.450
C 0.792 -1.694 -0.764
C 1.040 -0.845 -1.861
N -0.314 2.308 -0.666
H 0.060 -3.017 1.284
C 0.053 0.995 -0.690
H -0.945 0.220 2.462
C 0.183 -1.218 0.376
H 1.519 -1.260 -2.737
N -0.016 -2.034 1.487
H -0.846 -1.839 2.022

Frequencies (harmonic, cm-1): 120, 174, 244, 273, 310, 408, 467, 469, 484, 536, 573, 588, 627, 685, 736, 764, 827, 840, 891, 913, 940, 993, 1004, 1029, 1079, 1113, 1170, 1190, 1236, 1281, 1310, 1356, 1407, 1428, 1445, 1501, 1528, 1616, 1627, 1664, 1677, 3158, 3176, 3190, 3196, 3222, 3570, 3670
Zero-point energy: 369.1 kJ/mol
Entropy at 298.15 K (vibrations below 60 cm^-1 counted as 60): 368.3 J/(mol K)
Rotational constants (GHz): 1.987, 1.171, 0.737

## CC(C)COC(=O)CC#N, C7H11NO2

21
CC(C)COC(=O)CC#N
C -1.012 0.964 1.483
H 0.718 -0.256 1.815
C 1.339 1.795 1.806
O 0.875 -0.418 -2.702
N -2.778 -2.625 -0.843
C -0.658 -2.211 -2.315
H -1.639 0.146 1.134
H 2.400 1.584 1.666
H 1.843 0.230 -0.341
C 0.163 -0.994 -1.925
H 0.516 1.310 -0.785
H -0.003 -3.081 -2.253
C -1.835 -2.439 -1.482
C 0.466 0.663 1.280
H 1.164 1.949 2.870
H -0.952 -2.096 -3.355
C 0.786 0.443 -0.181
H -1.293 1.867 0.937
H -1.226 1.132 2.538
H 1.109 2.729 1.292
O 0.018 -0.690 -0.640

Frequencies (harmonic, cm-1): 20, 47, 57, 88, 161, 192, 226, 256, 272, 302, 344, 388, 429, 466, 502, 593, 705, 843, 918, 924, 940, 956, 972, 985, 996, 1050, 1168, 1197, 1215, 1232, 1284, 1311, 1326, 1341, 1382, 1411, 1421, 1434, 1456, 1496, 1500, 1512, 1514, 1523, 1803, 2308, 3032, 3033, 3041, 3057, 3078, 3104, 3107, 3115, 3120, 3131, 3139
Zero-point energy: 457.1 kJ/mol
Entropy at 298.15 K (vibrations below 60 cm^-1 counted as 60): 443.9 J/(mol K)
Rotational constants (GHz): 2.038, 0.770, 0.585

## CN(C)C/N=C/c1ccc(N)cc1, C10H15N3

28
CN(C)C/N=C/c1ccc(N)cc1
H -1.542 1.022 2.949
H 1.320 0.571 1.486
C 2.227 -1.193 -0.264
H -0.790 2.710 -0.296
C -0.939 1.469 2.157
H -1.119 -1.337 -0.681
N -0.714 0.444 1.144
H 0.010 1.814 2.587
C -2.992 2.289 1.202
C -0.903 3.308 0.618
C 0.881 -0.892 -0.067
H -3.523 3.211 0.967
C 0.311 -2.510 -1.768
H -2.995 1.645 0.316
C -0.074 -1.567 -0.835
H -0.436 -3.024 -2.360
C 0.494 0.111 0.927
N -1.651 2.619 1.655
H 0.090 3.558 0.991
N 2.049 -3.722 -2.941
C 2.621 -2.139 -1.198
H -1.417 4.233 0.362
C 1.666 -2.811 -1.961
H 2.953 -4.140 -2.798
H 1.352 -4.408 -3.174
H 3.671 -2.357 -1.343
H -3.527 1.778 2.001
H 2.978 -0.680 0.324

Frequencies (harmonic, cm-1): 28, 52, 71, 86, 149, 202, 234, 256, 260, 303, 309, 357, 377, 403, 420, 421, 461, 517, 561, 598, 636, 656, 735, 812, 829, 842, 855, 881, 951, 980, 992, 1023, 1031, 1057, 1073, 1085, 1091, 1121, 1142, 1188, 1192, 1219, 1256, 1311, 1323, 1333, 1358, 1360, 1382, 1404, 1440, 1466, 1472, 1487, 1492, 1500, 1511, 1526, 1559, 1628, 1655, 1672, 1698, 2972, 2977, 2981, 2991, 3071, 3074, 3077, 3115, 3118, 3167, 3174, 3184, 3205, 3572, 3677
Zero-point energy: 631.9 kJ/mol
Entropy at 298.15 K (vibrations below 60 cm^-1 counted as 60): 473.6 J/(mol K)
Rotational constants (GHz): 2.345, 0.305, 0.290

## O=C1[C@H](Cl)CC[C@@H]1Cl, C5H6Cl2O

14
O=C1[C@H](Cl)CC[C@@H]1Cl
Cl -0.830 2.630 0.751
H 1.334 -0.832 -1.085
H -0.881 -1.866 -1.037
Cl -1.332 -1.730 1.264
C -0.611 -1.151 -0.268
H 1.375 -1.666 0.472
H 0.650 0.398 1.636
H 0.242 1.682 -1.086
H 1.903 0.962 0.525
O -2.296 0.459 -0.982
C -0.147 1.274 -0.153
C 0.927 0.489 0.587
C 0.876 -0.884 -0.094
C -1.210 0.234 -0.530

Frequencies (harmonic, cm-1): 36, 160, 180, 214, 312, 357, 447, 516, 602, 636, 711, 810, 867, 896, 939, 984, 1046, 1076, 1147, 1169, 1194, 1238, 1266, 1281, 1312, 1344, 1351, 1487, 1505, 1824, 3046, 3069, 3082, 3133, 3143, 3147
Zero-point energy: 272.3 kJ/mol
Entropy at 298.15 K (vibrations below 60 cm^-1 counted as 60): 368.2 J/(mol K)
Rotational constants (GHz): 2.192, 1.031, 0.928